Calculated bond strengths (gas phase, 298.15 K, ±2 kJ/mol)

C#CC1CCCC(C2CC2)C1:

bond: radicals formed, bond dissociation enthalpy (kJ/mol)
- C-H: C#C[C]1CCCC(C2CC2)C1 + [H], 364.3
- C-H: C#CC1CCC[C](C2CC2)C1 + [H], 402.5
- C-C: C#CC1C[CH]CCC1 + [CH]1CC1, 411.5
- C-H: C#CC1C[CH]CC(C2CC2)C1 + [H], 414.0
- C-H: C#CC1CC[CH]C(C2CC2)C1 + [H], 416.0
- C-H: C#CC1[CH]CCC(C2CC2)C1 + [H], 418.8
- C-H: C#CC1[CH]C(C2CC2)CCC1 + [H], 419.7
- C-H: C#CC1CCCC([C]2CC2)C1 + [H], 446.1
- C-H: C#CC1CCCC(C2[CH]C2)C1 + [H], 455.7
- C-C: [C]#C + [CH]1CCCC(C2CC2)C1, 520.9
- C-H: [C]#CC1CCCC(C2CC2)C1 + [H], 555.7

COC(=O)c1csc(NC(C)=O)n1:

- C-N: COC(=O)c1csc([NH])n1 + C[C]=O, 345.7
- C-O: [CH3] + CC(=O)Nc1nc(C([O])=O)cs1, 366.1
- C-C: COC(=O)c1csc(N[C]=O)n1 + [CH3], 381.3
- N-H: COC(=O)c1csc([N]C(C)=O)n1 + [H], 405.7
- C-H: [CH2]C(=O)Nc1nc(C(=O)OC)cs1 + [H], 409.3
- C-H: [CH2]OC(=O)c1csc(NC(C)=O)n1 + [H], 414.3
- C-O: C[O] + CC(=O)Nc1nc([C]=O)cs1, 419.2
- C-C: CO[C]=O + CC(=O)Nc1n[c]cs1, 452.4
- C-N: COC(=O)c1cs[c]n1 + CC([NH])=O, 474.1
- C-H: COC(=O)c1[c]sc(NC(C)=O)n1 + [H], 499.8